## Calculated bonds broken and formed (isolated molecules, 298.15 K, bond dissociation enthalpies in kJ/mol, ±1.9 kJ/mol)

CC(C)(F)C[N+](=O)[O-] + [H][H] -> CC(F)C[N+](=O)[O-] + C; broken C-C in CC(C)(F)C[N+](=O)[O-] 377.3, H-H in [H][H] 435.4; formed C-H in CC(F)C[N+](=O)[O-] 408.4, C-H in C 438.0; ΔH 812.7 - 846.4 = -33.7 kJ/mol